# Bond lengths and angles (calculated, gas phase, atoms numbered as in the SMILES, hydrogens last)

## Nc1ccc(C=C=CCCc2ccccc2)cc1

{"bond": "N1-C2", "length_angstrom": 1.399}
{"bond": "C2:C3", "length_angstrom": 1.398}
{"bond": "C3:C4", "length_angstrom": 1.384}
{"bond": "C4:C5", "length_angstrom": 1.399}
{"bond": "C5-C6", "length_angstrom": 1.469}
{"bond": "C6=C7", "length_angstrom": 1.314}
{"bond": "C7=C8", "length_angstrom": 1.307}
{"bond": "C8-C9", "length_angstrom": 1.505}
{"bond": "C9-C10", "length_angstrom": 1.535}
{"bond": "C10-C11", "length_angstrom": 1.505}
{"bond": "C11:C12", "length_angstrom": 1.396}
{"bond": "C12:C13", "length_angstrom": 1.389}
{"bond": "C13:C14", "length_angstrom": 1.392}
{"bond": "C14:C15", "length_angstrom": 1.389}
{"bond": "C15:C16", "length_angstrom": 1.392}
{"bond": "C5:C17", "length_angstrom": 1.395}
{"bond": "C17:C18", "length_angstrom": 1.389}
{"bond": "C18:C2", "length_angstrom": 1.394}
{"bond": "C16:C11", "length_angstrom": 1.393}
{"bond": "N1-H19", "length_angstrom": 1.006}
{"bond": "N1-H20", "length_angstrom": 1.006}
{"bond": "C3-H21", "length_angstrom": 1.083}
{"bond": "C4-H22", "length_angstrom": 1.083}
{"bond": "C6-H23", "length_angstrom": 1.085}
{"bond": "C8-H24", "length_angstrom": 1.087}
{"bond": "C9-H25", "length_angstrom": 1.090}
{"bond": "C9-H26", "length_angstrom": 1.093}
{"bond": "C10-H27", "length_angstrom": 1.092}
{"bond": "C10-H28", "length_angstrom": 1.092}
{"bond": "C12-H29", "length_angstrom": 1.083}
{"bond": "C13-H30", "length_angstrom": 1.081}
{"bond": "C14-H31", "length_angstrom": 1.081}
{"bond": "C15-H32", "length_angstrom": 1.081}
{"bond": "C16-H33", "length_angstrom": 1.083}
{"bond": "C17-H34", "length_angstrom": 1.083}
{"bond": "C18-H35", "length_angstrom": 1.082}

{"angle": "N1-C2-C3", "value_degrees": 120.5}
{"angle": "N1-C2-C18", "value_degrees": 120.8}
{"angle": "C3-C2-C18", "value_degrees": 118.6}
{"angle": "C2-C3-C4", "value_degrees": 120.8}
{"angle": "C3-C4-C5", "value_degrees": 120.9}
{"angle": "C4-C5-C6", "value_degrees": 122.1}
{"angle": "C4-C5-C17", "value_degrees": 118.0}
{"angle": "C6-C5-C17", "value_degrees": 119.8}
{"angle": "C5-C6-C7", "value_degrees": 125.0}
{"angle": "C6-C7-C8", "value_degrees": 178.3}
{"angle": "C7-C8-C9", "value_degrees": 123.9}
{"angle": "C8-C9-C10", "value_degrees": 112.1}
{"angle": "C9-C10-C11", "value_degrees": 113.1}
{"angle": "C10-C11-C12", "value_degrees": 120.4}

## Nc1ccc(C=C=CCO)cc1

{"bond": "N1-C2", "length_angstrom": 1.396}
{"bond": "C2:C3", "length_angstrom": 1.399}
{"bond": "C3:C4", "length_angstrom": 1.383}
{"bond": "C4:C5", "length_angstrom": 1.398}
{"bond": "C5-C6", "length_angstrom": 1.469}
{"bond": "C6=C7", "length_angstrom": 1.314}
{"bond": "C7=C8", "length_angstrom": 1.309}
{"bond": "C8-C9", "length_angstrom": 1.504}
{"bond": "C9-O10", "length_angstrom": 1.420}
{"bond": "C5:C11", "length_angstrom": 1.394}
{"bond": "C11:C12", "length_angstrom": 1.388}
{"bond": "C12:C2", "length_angstrom": 1.394}
{"bond": "N1-H13", "length_angstrom": 1.006}
{"bond": "N1-H14", "length_angstrom": 1.006}
{"bond": "C3-H15", "length_angstrom": 1.082}
{"bond": "C4-H16", "length_angstrom": 1.082}
{"bond": "C6-H17", "length_angstrom": 1.085}
{"bond": "C8-H18", "length_angstrom": 1.085}
{"bond": "C9-H19", "length_angstrom": 1.092}
{"bond": "C9-H20", "length_angstrom": 1.089}
{"bond": "O10-H21", "length_angstrom": 0.959}
{"bond": "C11-H22", "length_angstrom": 1.082}
{"bond": "C12-H23", "length_angstrom": 1.082}

{"angle": "N1-C2-C3", "value_degrees": 120.5}
{"angle": "N1-C2-C12", "value_degrees": 120.9}
{"angle": "C3-C2-C12", "value_degrees": 118.6}
{"angle": "C2-C3-C4", "value_degrees": 120.7}
{"angle": "C3-C4-C5", "value_degrees": 121.1}
{"angle": "C4-C5-C6", "value_degrees": 122.2}
{"angle": "C4-C5-C11", "value_degrees": 117.9}
{"angle": "C6-C5-C11", "value_degrees": 119.8}
{"angle": "C5-C6-C7", "value_degrees": 125.3}
{"angle": "C6-C7-C8", "value_degrees": 178.4}
{"angle": "C7-C8-C9", "value_degrees": 123.1}
{"angle": "C8-C9-O10", "value_degrees": 111.8}
{"angle": "C5-C11-C12", "value_degrees": 121.3}
{"angle": "C11-C12-C2", "value_degrees": 120.4}

## Nc1ccc(C=C=CCOc2ccccc2)cc1

{"bond": "N1-C2", "length_angstrom": 1.396}
{"bond": "C2:C3", "length_angstrom": 1.395}
{"bond": "C3:C4", "length_angstrom": 1.388}
{"bond": "C4:C5", "length_angstrom": 1.395}
{"bond": "C5-C6", "length_angstrom": 1.469}
{"bond": "C6=C7", "length_angstrom": 1.314}
{"bond": "C7=C8", "length_angstrom": 1.308}
{"bond": "C8-C9", "length_angstrom": 1.505}
{"bond": "C9-O10", "length_angstrom": 1.421}
{"bond": "O10-C11", "length_angstrom": 1.365}
{"bond": "C11:C12", "length_angstrom": 1.392}
{"bond": "C12:C13", "length_angstrom": 1.395}
{"bond": "C13:C14", "length_angstrom": 1.387}
{"bond": "C14:C15", "length_angstrom": 1.394}
{"bond": "C15:C16", "length_angstrom": 1.385}
{"bond": "C5:C17", "length_angstrom": 1.398}
{"bond": "C17:C18", "length_angstrom": 1.384}
{"bond": "C18:C2", "length_angstrom": 1.399}
{"bond": "C16:C11", "length_angstrom": 1.396}
{"bond": "N1-H19", "length_angstrom": 1.006}
{"bond": "N1-H20", "length_angstrom": 1.006}
{"bond": "C3-H21", "length_angstrom": 1.082}
{"bond": "C4-H22", "length_angstrom": 1.083}
{"bond": "C6-H23", "length_angstrom": 1.085}
{"bond": "C8-H24", "length_angstrom": 1.085}
{"bond": "C9-H25", "length_angstrom": 1.091}
{"bond": "C9-H26", "length_angstrom": 1.088}
{"bond": "C12-H27", "length_angstrom": 1.079}
{"bond": "C13-H28", "length_angstrom": 1.081}
{"bond": "C14-H29", "length_angstrom": 1.080}
{"bond": "C15-H30", "length_angstrom": 1.081}
{"bond": "C16-H31", "length_angstrom": 1.080}
{"bond": "C17-H32", "length_angstrom": 1.082}
{"bond": "C18-H33", "length_angstrom": 1.083}

{"angle": "N1-C2-C3", "value_degrees": 120.8}
{"angle": "N1-C2-C18", "value_degrees": 120.5}
{"angle": "C3-C2-C18", "value_degrees": 118.6}
{"angle": "C2-C3-C4", "value_degrees": 120.4}
{"angle": "C3-C4-C5", "value_degrees": 121.3}
{"angle": "C4-C5-C6", "value_degrees": 119.8}
{"angle": "C4-C5-C17", "value_degrees": 118.0}
{"angle": "C6-C5-C17", "value_degrees": 122.2}
{"angle": "C5-C6-C7", "value_degrees": 125.1}
{"angle": "C6-C7-C8", "value_degrees": 178.0}
{"angle": "C7-C8-C9", "value_degrees": 123.3}
{"angle": "C8-C9-O10", "value_degrees": 111.9}
{"angle": "C9-O10-C11", "value_degrees": 118.1}
{"angle": "O10-C11-C12", "value_degrees": 124.9}

## Nc1ccc(CC=C=CC2CC2)cc1

{"bond": "N1-C2", "length_angstrom": 1.399}
{"bond": "C2:C3", "length_angstrom": 1.397}
{"bond": "C3:C4", "length_angstrom": 1.386}
{"bond": "C4:C5", "length_angstrom": 1.395}
{"bond": "C5-C6", "length_angstrom": 1.509}
{"bond": "C6-C7", "length_angstrom": 1.508}
{"bond": "C7=C8", "length_angstrom": 1.309}
{"bond": "C8=C9", "length_angstrom": 1.310}
{"bond": "C9-C10", "length_angstrom": 1.479}
{"bond": "C10-C11", "length_angstrom": 1.507}
{"bond": "C11-C12", "length_angstrom": 1.500}
{"bond": "C5:C13", "length_angstrom": 1.391}
{"bond": "C13:C14", "length_angstrom": 1.391}
{"bond": "C14:C2", "length_angstrom": 1.393}
{"bond": "C12-C10", "length_angstrom": 1.507}
{"bond": "N1-H15", "length_angstrom": 1.006}
{"bond": "N1-H16", "length_angstrom": 1.006}
{"bond": "C3-H17", "length_angstrom": 1.083}
{"bond": "C4-H18", "length_angstrom": 1.083}
{"bond": "C6-H19", "length_angstrom": 1.091}
{"bond": "C6-H20", "length_angstrom": 1.092}
{"bond": "C7-H21", "length_angstrom": 1.085}
{"bond": "C9-H22", "length_angstrom": 1.087}
{"bond": "C10-H23", "length_angstrom": 1.080}
{"bond": "C11-H24", "length_angstrom": 1.080}
{"bond": "C11-H25", "length_angstrom": 1.079}
{"bond": "C12-H26", "length_angstrom": 1.080}
{"bond": "C12-H27", "length_angstrom": 1.079}
{"bond": "C13-H28", "length_angstrom": 1.083}
{"bond": "C14-H29", "length_angstrom": 1.082}

{"angle": "N1-C2-C3", "value_degrees": 120.6}
{"angle": "N1-C2-C14", "value_degrees": 120.8}
{"angle": "C3-C2-C14", "value_degrees": 118.6}
{"angle": "C2-C3-C4", "value_degrees": 120.5}
{"angle": "C3-C4-C5", "value_degrees": 121.3}
{"angle": "C4-C5-C6", "value_degrees": 120.6}
{"angle": "C4-C5-C13", "value_degrees": 117.8}
{"angle": "C6-C5-C13", "value_degrees": 121.6}
{"angle": "C5-C6-C7", "value_degrees": 112.2}
{"angle": "C6-C7-C8", "value_degrees": 124.0}
{"angle": "C7-C8-C9", "value_degrees": 179.1}
{"angle": "C8-C9-C10", "value_degrees": 124.5}
{"angle": "C9-C10-C11", "value_degrees": 118.7}
{"angle": "C9-C10-C12", "value_degrees": 118.8}

## Nc1ccc(CC=C=CCCl)cc1

{"bond": "N1-C2", "length_angstrom": 1.398}
{"bond": "C2:C3", "length_angstrom": 1.397}
{"bond": "C3:C4", "length_angstrom": 1.386}
{"bond": "C4:C5", "length_angstrom": 1.395}
{"bond": "C5-C6", "length_angstrom": 1.508}
{"bond": "C6-C7", "length_angstrom": 1.510}
{"bond": "C7=C8", "length_angstrom": 1.307}
{"bond": "C8=C9", "length_angstrom": 1.310}
{"bond": "C9-C10", "length_angstrom": 1.492}
{"bond": "C10-Cl11", "length_angstrom": 1.798}
{"bond": "C5:C12", "length_angstrom": 1.391}
{"bond": "C12:C13", "length_angstrom": 1.390}
{"bond": "C13:C2", "length_angstrom": 1.394}
{"bond": "N1-H14", "length_angstrom": 1.006}
{"bond": "N1-H15", "length_angstrom": 1.006}
{"bond": "C3-H16", "length_angstrom": 1.083}
{"bond": "C4-H17", "length_angstrom": 1.083}
{"bond": "C6-H18", "length_angstrom": 1.091}
{"bond": "C6-H19", "length_angstrom": 1.090}
{"bond": "C7-H20", "length_angstrom": 1.085}
{"bond": "C9-H21", "length_angstrom": 1.083}
{"bond": "C10-H22", "length_angstrom": 1.086}
{"bond": "C10-H23", "length_angstrom": 1.085}
{"bond": "C12-H24", "length_angstrom": 1.083}
{"bond": "C13-H25", "length_angstrom": 1.082}

{"angle": "N1-C2-C3", "value_degrees": 120.5}
{"angle": "N1-C2-C13", "value_degrees": 120.8}
{"angle": "C3-C2-C13", "value_degrees": 118.6}
{"angle": "C2-C3-C4", "value_degrees": 120.5}
{"angle": "C3-C4-C5", "value_degrees": 121.3}
{"angle": "C4-C5-C6", "value_degrees": 120.3}
{"angle": "C4-C5-C12", "value_degrees": 118.0}
{"angle": "C6-C5-C12", "value_degrees": 121.7}
{"angle": "C5-C6-C7", "value_degrees": 111.1}
{"angle": "C6-C7-C8", "value_degrees": 123.4}
{"angle": "C7-C8-C9", "value_degrees": 177.1}
{"angle": "C8-C9-C10", "value_degrees": 121.6}
{"angle": "C9-C10-Cl11", "value_degrees": 110.9}
{"angle": "C5-C12-C13", "value_degrees": 121.3}

## Nc1ccc(CC=C=COc2ccccc2)cc1

{"bond": "N1-C2", "length_angstrom": 1.401}
{"bond": "C2:C3", "length_angstrom": 1.395}
{"bond": "C3:C4", "length_angstrom": 1.389}
{"bond": "C4:C5", "length_angstrom": 1.393}
{"bond": "C5-C6", "length_angstrom": 1.502}
{"bond": "C6-C7", "length_angstrom": 1.514}
{"bond": "C7=C8", "length_angstrom": 1.308}
{"bond": "C8=C9", "length_angstrom": 1.306}
{"bond": "C9-O10", "length_angstrom": 1.382}
{"bond": "O10-C11", "length_angstrom": 1.375}
{"bond": "C11:C12", "length_angstrom": 1.392}
{"bond": "C12:C13", "length_angstrom": 1.387}
{"bond": "C13:C14", "length_angstrom": 1.394}
{"bond": "C14:C15", "length_angstrom": 1.389}
{"bond": "C15:C16", "length_angstrom": 1.393}
{"bond": "C5:C17", "length_angstrom": 1.393}
{"bond": "C17:C18", "length_angstrom": 1.389}
{"bond": "C18:C2", "length_angstrom": 1.396}
{"bond": "C16:C11", "length_angstrom": 1.390}
{"bond": "N1-H19", "length_angstrom": 1.007}
{"bond": "N1-H20", "length_angstrom": 1.007}
{"bond": "C3-H21", "length_angstrom": 1.083}
{"bond": "C4-H22", "length_angstrom": 1.083}
{"bond": "C6-H23", "length_angstrom": 1.093}
{"bond": "C6-H24", "length_angstrom": 1.093}
{"bond": "C7-H25", "length_angstrom": 1.085}
{"bond": "C9-H26", "length_angstrom": 1.084}
{"bond": "C12-H27", "length_angstrom": 1.080}
{"bond": "C13-H28", "length_angstrom": 1.081}
{"bond": "C14-H29", "length_angstrom": 1.081}
{"bond": "C15-H30", "length_angstrom": 1.081}
{"bond": "C16-H31", "length_angstrom": 1.081}
{"bond": "C17-H32", "length_angstrom": 1.083}
{"bond": "C18-H33", "length_angstrom": 1.083}

{"angle": "N1-C2-C3", "value_degrees": 120.7}
{"angle": "N1-C2-C18", "value_degrees": 120.5}
{"angle": "C3-C2-C18", "value_degrees": 118.6}
{"angle": "C2-C3-C4", "value_degrees": 120.4}
{"angle": "C3-C4-C5", "value_degrees": 121.4}
{"angle": "C4-C5-C6", "value_degrees": 121.1}
{"angle": "C4-C5-C17", "value_degrees": 117.8}
{"angle": "C6-C5-C17", "value_degrees": 121.0}
{"angle": "C5-C6-C7", "value_degrees": 113.7}
{"angle": "C6-C7-C8", "value_degrees": 123.5}
{"angle": "C7-C8-C9", "value_degrees": 176.5}
{"angle": "C8-C9-O10", "value_degrees": 121.9}
{"angle": "C9-O10-C11", "value_degrees": 115.0}
{"angle": "O10-C11-C12", "value_degrees": 116.5}